Enthalpies of homolysis (calculated, isolated molecules, 298.15 K, some bonds left out, from a machine-learned potential, ±2 kJ/mol)

NC(=O)c1ccc2ccccc2c1:

| bond | radicals formed | enthalpy of homolysis (kJ/mol) |
| --- | --- | --- |
| C-N | [NH2] + O=[C]c1ccc2ccccc2c1 | 408.4 |
| C-C | N[C]=O + [c]1ccc2ccccc2c1 | 422.0 |
| N-H | [NH]C(=O)c1ccc2ccccc2c1 + [H] | 460.6 |
| C-H | NC(=O)c1[c]cc2ccccc2c1 + [H] | 464.6 |
| C-H | NC(=O)c1c[c]c2ccccc2c1 + [H] | 473.6 |
| C-H | NC(=O)c1ccc2[c]cccc2c1 + [H] | 473.9 |
| C-H | NC(=O)c1ccc2c[c]ccc2c1 + [H] | 472.2 |
| C-H | NC(=O)c1ccc2cc[c]cc2c1 + [H] | 472.6 |
| C-H | NC(=O)c1ccc2ccc[c]c2c1 + [H] | 473.2 |
| C-H | NC(=O)c1[c]c2ccccc2cc1 + [H] | 465.4 |

CSCNC(=O)C(N)OC(C)=O:

| bond | radicals formed | enthalpy of homolysis (kJ/mol) |
| --- | --- | --- |
| C-S | [CH3] + CC(=O)OC(N)C(=O)NC[S] | 315.8 |
| C-S | C[S] + [CH2]NC(=O)C(N)OC(C)=O | 279.4 |
| C-N | [CH2]SC + CC(=O)OC(N)C([NH])=O | 388.1 |
| C-N | CSC[NH] + CC(=O)OC(N)[C]=O | 423.6 |
| C-C | CSCN[C]=O + CC(=O)O[CH]N | 358.1 |
| C-N | CSCNC(=O)[CH]OC(C)=O + [NH2] | 358.7 |
| C-O | CSCNC(=O)[CH]N + CC([O])=O | 317.2 |
| C-O | CSCNC(=O)C(N)[O] + C[C]=O | 413.9 |
| C-C | CSCNC(=O)C(N)O[C]=O + [CH3] | 393.3 |
| C-H | [CH2]SCNC(=O)C(N)OC(C)=O + [H] | 391.7 |
| C-H | CS[CH]NC(=O)C(N)OC(C)=O + [H] | 389.4 |
| N-H | CSC[N]C(=O)C(N)OC(C)=O + [H] | 461.0 |
| C-H | CSCNC(=O)[C](N)OC(C)=O + [H] | 363.1 |
| N-H | CSCNC(=O)C([NH])OC(C)=O + [H] | 433.4 |
| C-H | [CH2]C(=O)OC(N)C(=O)NCSC + [H] | 419.2 |

C=C(C)NC(C(=O)O)C(C)(C)C:

| bond | radicals formed | enthalpy of homolysis (kJ/mol) |
| --- | --- | --- |
| C-C | C=[C]NC(C(=O)O)C(C)(C)C + [CH3] | 417.4 |
| C-N | C=[C]C + CC(C)(C)C([NH])C(=O)O | 414.6 |
| C-N | C=C(C)[NH] + CC(C)(C)[CH]C(=O)O | 279.0 |
| C-C | C=C(C)N[CH]C(C)(C)C + O=[C]O | 351.2 |
| C-O | C=C(C)NC([C]=O)C(C)(C)C + [OH] | 454.4 |
| C-C | C=C(C)N[CH]C(=O)O + C[C](C)C | 271.2 |
| C-C | C=C(C)NC([C](C)C)C(=O)O + [CH3] | 356.8 |
| C-H | [CH]=C(C)NC(C(=O)O)C(C)(C)C + [H] | 472.4 |
| C-H | [CH2]C(=C)NC(C(=O)O)C(C)(C)C + [H] | 383.0 |
| N-H | C=C(C)[N]C(C(=O)O)C(C)(C)C + [H] | 365.1 |
| C-H | C=C(C)N[C](C(=O)O)C(C)(C)C + [H] | 369.2 |
| C-H | [CH2]C(C)(C)C(NC(=C)C)C(=O)O + [H] | 424.6 |

O=C(NCCl)Nc1ccc(F)cc1:

| bond | radicals formed | enthalpy of homolysis (kJ/mol) |
| --- | --- | --- |
| C-N | O=[C]Nc1ccc(F)cc1 + [NH]CCl | 392.5 |
| C-N | [NH]C(=O)Nc1ccc(F)cc1 + [CH2]Cl | 371.9 |
| C-Cl | [CH2]NC(=O)Nc1ccc(F)cc1 + [Cl] | 331.1 |
| C-N | O=[C]NCCl + [NH]c1ccc(F)cc1 | 343.0 |
| C-N | [NH]C(=O)NCCl + Fc1cc[c]cc1 | 444.0 |
| C-F | O=C(NCCl)Nc1cc[c]cc1 + [F] | 528.4 |
| N-H | O=C([N]CCl)Nc1ccc(F)cc1 + [H] | 431.8 |
| C-H | O=C(N[CH]Cl)Nc1ccc(F)cc1 + [H] | 400.1 |
| N-H | O=C([N]c1ccc(F)cc1)NCCl + [H] | 378.6 |
| C-H | O=C(NCCl)Nc1[c]cc(F)cc1 + [H] | 472.2 |
| C-H | O=C(NCCl)Nc1c[c]c(F)cc1 + [H] | 483.0 |